## Reaction thermochemistry (computed, gas phase, 298.15 K, ±0.4 to 1 kcal/mol)

| reaction | type | reaction enthalpy (kcal/mol) |
| --- | --- | --- |
| OC1C2C=CC12 + water, O -> OC1CC2C(O)C12 | addition of water to the C=C bond | -22.0 |
| OC1C2C=CC12 + chlorine, ClCl -> OC1(Cl)C2C=CC21 + hydrogen chloride, Cl | chlorination of a saturated carbon | -30.0 |
| OC1C2C=CC12 -> O=C1C2C=CC12 + hydrogen, [H][H] | loss of hydrogen from the alcohol | 24.3 |
| OC1C2C=CC12 + bromine, BrBr -> OC1C2C(Br)C(Br)C12 | addition of bromine to the C=C bond | -42.1 |
| OC1C2C=CC12 + hydrogen bromide, Br -> OC1C2CC(Br)C12 | addition of hydrogen bromide to the C=C bond | -31.2 |
| OC1C2C=CC12 + hydrogen, [H][H] -> OCC1C=CC1 | opening of the three-membered ring with hydrogen | -45.1 |
| OC1C2C=CC12 + hydrogen chloride, Cl -> OC1C2CC(Cl)C12 | addition of hydrogen chloride to the C=C bond | -29.3 |
| OC1C2C=CC12 + hydrogen, [H][H] -> OC1CC=CC1 | opening of the three-membered ring with hydrogen | -71.5 |
| O=C(O)c1cc(C2CC2)n[nH]1 + chlorine, ClCl -> O=C(O)c1cc(C2(Cl)CC2)n[nH]1 + hydrogen chloride, Cl | chlorination of a saturated carbon | -28.4 |
| O=C(O)c1cc(C2CC2)n[nH]1 + chlorine, ClCl -> O=C(O)c1cc(C2CC2Cl)n[nH]1 + hydrogen chloride, Cl | chlorination of a saturated carbon | -28.3 |
| O=C(O)c1cc(C2CC2)n[nH]1 + nitric acid, O[N+](=O)[O-] -> O=C(O)c1[nH]nc(C2CC2)c1[N+](=O)[O-] + water, O | nitration of the aromatic ring with nitric acid | -26.1 |
| O=C(O)c1cc(C2CC2)n[nH]1 + chlorine, ClCl -> O=C(O)c1[nH]nc(C2CC2)c1Cl + hydrogen chloride, Cl | chlorination of the aromatic ring | -25.0 |
| O=C(O)c1cc(C2CC2)n[nH]1 + hydrogen, [H][H] -> CC(C)c1cc(C(=O)O)[nH]n1 | opening of the three-membered ring with hydrogen | -36.8 |
| O=C(O)c1cc(C2CC2)n[nH]1 + methane, C -> Cc1cc(C2CC2)n[nH]1 + formic acid, O=CO | exchange of groups with methane | 9.6 |
| O=C(O)c1cc(C2CC2)n[nH]1 + methanol, CO -> COC(=O)c1cc(C2CC2)n[nH]1 + water, O | esterification with methanol | -5.1 |
| O=C(O)c1cc(C2CC2)n[nH]1 -> c1cc(C2CC2)n[nH]1 + carbon dioxide, O=C=O | loss of carbon dioxide | -3.4 |
| C=CCS(=O)(=O)NCBr + hydrogen, [H][H] -> CCCS(=O)(=O)NCBr | hydrogenation of the C=C bond | -31.6 |
| C=CCS(=O)(=O)NCBr + hydrogen bromide, Br -> O=S(=O)(CCCBr)NCBr | addition of hydrogen bromide to the C=C bond | -17.3 |
| C=CCS(=O)(=O)NCBr + hydrogen chloride, Cl -> C=CCS(=O)(=O)NCCl + hydrogen bromide, Br | exchange of bromine for chlorine | 2.0 |
| C=CCS(=O)(=O)NCBr + methane, C -> ethylene, C=C + CCS(=O)(=O)NCBr | exchange of groups with methane | 3.7 |
| C=CCS(=O)(=O)NCBr + hydrogen bromide, Br -> CC(Br)CS(=O)(=O)NCBr | addition of hydrogen bromide to the C=C bond | -17.6 |
| C=CCS(=O)(=O)NCBr + 1,3-butadiene, C=CC=C -> O=S(=O)(CC1CC=CCC1)NCBr | Diels-Alder reaction with 1,3-butadiene | -40.6 |
| C=CCS(=O)(=O)NCBr + chlorine, ClCl -> C=CC(Cl)S(=O)(=O)NCBr + hydrogen chloride, Cl | chlorination of a saturated carbon | -23.0 |
| C=CCS(=O)(=O)NCBr + ammonia, N -> C=CCS(=O)(=O)NCN + hydrogen bromide, Br | exchange of bromine for amino | 1.2 |
| O=C(OCC1CC1)C(O)S + hydrogen, [H][H] -> CCCCOC(=O)C(O)S | opening of the three-membered ring with hydrogen | -35.7 |
| O=C(OCC1CC1)C(O)S + chlorine, ClCl -> O=C(OCC1CC1Cl)C(O)S + hydrogen chloride, Cl | chlorination of a saturated carbon | -26.7 |
| O=C(OCC1CC1)C(O)S + methane, C -> CC(O)S + O=COCC1CC1 | exchange of groups with methane | 6.4 |
| O=C(OCC1CC1)C(O)S + methane, C -> methylcyclopropane, CC1CC1 + COC(=O)C(O)S | exchange of groups with methane | 6.1 |
| O=C(OCC1CC1)C(O)S + chlorine, ClCl -> O=C(OCC1(Cl)CC1)C(O)S + hydrogen chloride, Cl | chlorination of a saturated carbon | -28.7 |
| O=C(OCC1CC1)C(O)S -> O=C(S)C(=O)OCC1CC1 + hydrogen, [H][H] | loss of hydrogen from the alcohol | 15.7 |
| O=C(OCC1CC1)C(O)S + hydrogen, [H][H] -> CC(C)COC(=O)C(O)S | opening of the three-membered ring with hydrogen | -38.2 |
| O=C(OCC1CC1)C(O)S + water, O -> O=C(O)C(O)S + hydroxymethylcyclopropane, OCC1CC1 | hydrolysis of the C(=O)-O bond | 5.5 |
| CC(=O)Oc1ccc(N)nn1 + water, O -> acetic acid, CC(=O)O + Nc1ccc(O)nn1 | hydrolysis of the C(=O)-O bond | -6.5 |
| CC(=O)Oc1ccc(N)nn1 + methane, C -> ethane, CC + Nc1ccc(OC=O)nn1 | exchange of groups with methane | 10.1 |
| CC(=O)Oc1ccc(N)nn1 + chlorine, ClCl -> CC(=O)Oc1nnc(N)cc1Cl + hydrogen chloride, Cl | chlorination of the aromatic ring | -27.6 |
| CC(=O)Oc1ccc(N)nn1 + chlorine, ClCl -> CC(=O)Oc1cc(Cl)c(N)nn1 + hydrogen chloride, Cl | chlorination of the aromatic ring | -29.1 |
| CC(=O)Oc1ccc(N)nn1 + nitric acid, O[N+](=O)[O-] -> CC(=O)Oc1nnc(N)cc1[N+](=O)[O-] + water, O | nitration of the aromatic ring with nitric acid | -23.5 |
| CC(=O)Oc1ccc(N)nn1 + chlorine, ClCl -> Nc1ccc(OC(=O)CCl)nn1 + hydrogen chloride, Cl | chlorination of a saturated carbon | -22.6 |
| CC(=O)Oc1ccc(N)nn1 + nitric acid, O[N+](=O)[O-] -> CC(=O)Oc1cc([N+](=O)[O-])c(N)nn1 + water, O | nitration of the aromatic ring with nitric acid | -27.3 |
| CSCCC#N + water, O -> CSCCC(N)=O | addition of water to the C≡N bond | -17.8 |
| CSCCC#N + methane, C -> acetonitrile, CC#N + CCSC | exchange of groups with methane | 1.2 |
| CSCCC#N + hydrogen peroxide, OO -> CS(=O)CCC#N + water, O | oxidation of the sulfur atom with hydrogen peroxide | -51.9 |
| CSCCC#N + methane, C -> CCC#N + dimethyl sulfide, CSC | exchange of groups with methane | 2.3 |
| CSCCC#N + chlorine, ClCl -> CSCC(Cl)C#N + hydrogen chloride, Cl | chlorination of a saturated carbon | -24.4 |
| CSCCC#N + chlorine, ClCl -> CSC(Cl)CC#N + hydrogen chloride, Cl | chlorination of a saturated carbon | -27.7 |
| Cc1ccc(CN(C)C(=O)CC#N)cc1 + chlorine, ClCl -> CN(Cc1ccc(CCl)cc1)C(=O)CC#N + hydrogen chloride, Cl | chlorination of a saturated carbon | -27.2 |
| Cc1ccc(CN(C)C(=O)CC#N)cc1 + water, O -> CNCc1ccc(C)cc1 + N#CCC(=O)O | hydrolysis of the C(=O)-N bond | 9.2 |
| Cc1ccc(CN(C)C(=O)CC#N)cc1 + water, O -> Cc1ccc(CN(C)C(=O)CC(N)=O)cc1 | addition of water to the C≡N bond | -20.8 |
| Cc1ccc(CN(C)C(=O)CC#N)cc1 + chlorine, ClCl -> Cc1ccc(CN(C)C(=O)CC#N)c(Cl)c1 + hydrogen chloride, Cl | chlorination of the aromatic ring | -29.5 |
| Cc1ccc(CN(C)C(=O)CC#N)cc1 + nitric acid, O[N+](=O)[O-] -> Cc1ccc(CN(C)C(=O)CC#N)cc1[N+](=O)[O-] + water, O | nitration of the aromatic ring with nitric acid | -28.5 |
| Cc1ccc(CN(C)C(=O)CC#N)cc1 + methane, C -> hydrogen cyanide, C#N + CCC(=O)N(C)Cc1ccc(C)cc1 | exchange of groups with methane | 7.1 |
| Cc1ccc(CN(C)C(=O)CC#N)cc1 + chlorine, ClCl -> Cc1ccc(CN(C)C(=O)CC#N)cc1Cl + hydrogen chloride, Cl | chlorination of the aromatic ring | -30.2 |
| Cc1ccc(CN(C)C(=O)CC#N)cc1 + methane, C -> acetonitrile, CC#N + CC(=O)N(C)Cc1ccc(C)cc1 | exchange of groups with methane | -0.9 |
| CS(=O)(=O)Cc1cccc(C(=O)N=[N+]=[N-])c1 + methane, C -> dimethyl sulfone, CS(C)(=O)=O + Cc1cccc(C(=O)N=[N+]=[N-])c1 | exchange of groups with methane | 3.2 |
| CS(=O)(=O)Cc1cccc(C(=O)N=[N+]=[N-])c1 + acetylene, C#C -> CS(=O)(=O)Cc1cccc(C(=O)n2ccnn2)c1 | addition of acetylene to the azide | -57.6 |
| CS(=O)(=O)Cc1cccc(C(=O)N=[N+]=[N-])c1 + chlorine, ClCl -> [N-]=[N+]=NC(=O)c1cccc(CS(=O)(=O)CCl)c1 + hydrogen chloride, Cl | chlorination of a saturated carbon | -23.4 |
| CS(=O)(=O)Cc1cccc(C(=O)N=[N+]=[N-])c1 + methane, C -> Cc1cccc(CS(C)(=O)=O)c1 + [N-]=[N+]=NC=O | exchange of groups with methane | 10.6 |
| CS(=O)(=O)Cc1cccc(C(=O)N=[N+]=[N-])c1 + chlorine, ClCl -> CS(=O)(=O)Cc1cccc(C(=O)N=[N+]=[N-])c1Cl + hydrogen chloride, Cl | chlorination of the aromatic ring | -23.5 |
| CS(=O)(=O)Cc1cccc(C(=O)N=[N+]=[N-])c1 + nitric acid, O[N+](=O)[O-] -> CS(=O)(=O)Cc1cc(C(=O)N=[N+]=[N-])ccc1[N+](=O)[O-] + water, O | nitration of the aromatic ring with nitric acid | -25.4 |
| CS(=O)(=O)Cc1cccc(C(=O)N=[N+]=[N-])c1 + chlorine, ClCl -> CS(=O)(=O)Cc1cc(Cl)cc(C(=O)N=[N+]=[N-])c1 + hydrogen chloride, Cl | chlorination of the aromatic ring | -28.1 |
| CS(=O)(=O)Cc1cccc(C(=O)N=[N+]=[N-])c1 + chlorine, ClCl -> CS(=O)(=O)C(Cl)c1cccc(C(=O)N=[N+]=[N-])c1 + hydrogen chloride, Cl | chlorination of a saturated carbon | -23.8 |
| COC(=O)CCCCC(=O)OC + methane, C -> CCCCC(=O)OC + methyl acetate, COC(C)=O | exchange of groups with methane | 3.1 |
| COC(=O)CCCCC(=O)OC + methane, C -> CCCCCC(=O)OC + methyl formate, COC=O | exchange of groups with methane | 10.4 |
| COC(=O)CCCCC(=O)OC + water, O -> methanol, CO + COC(=O)CCCCC(=O)O | hydrolysis of the C(=O)-O bond | 5.2 |
| COC(=O)CCCCC(=O)OC + chlorine, ClCl -> COC(=O)CCCC(Cl)C(=O)OC + hydrogen chloride, Cl | chlorination of a saturated carbon | -26.5 |
| COC(=O)CCCCC(=O)OC + chlorine, ClCl -> COC(=O)CCC(Cl)CC(=O)OC + hydrogen chloride, Cl | chlorination of a saturated carbon | -30.6 |
| O=C(OCF)OCF + water, O -> O=C(O)OCF + OCF | hydrolysis of the C(=O)-O bond | -0.7 |
| O=C(OCF)OCF + chlorine, ClCl -> O=C(OCF)OC(F)Cl + hydrogen chloride, Cl | chlorination of a saturated carbon | -27.8 |
| COC(=O)C1CC(N)CO1 + chlorine, ClCl -> COC(=O)C1CC(N)(Cl)CO1 + hydrogen chloride, Cl | chlorination of a saturated carbon | -33.5 |
| COC(=O)C1CC(N)CO1 + methane, C -> CC1CC(N)CO1 + methyl formate, COC=O | exchange of groups with methane | 6.4 |
| COC(=O)C1CC(N)CO1 + chlorine, ClCl -> COC(=O)C1CC(N)C(Cl)O1 + hydrogen chloride, Cl | chlorination of a saturated carbon | -34.5 |
| COC(=O)C1CC(N)CO1 + water, O -> methanol, CO + NC1COC(C(=O)O)C1 | hydrolysis of the C(=O)-O bond | 3.3 |
| C=CCOCC=CN(C)C + methane, C -> ethylene, C=C + CCOCC=CN(C)C | exchange of groups with methane | 4.2 |
| C=CCOCC=CN(C)C + hydrogen chloride, Cl -> C=CCOCCC(Cl)N(C)C | addition of hydrogen chloride to the C=C bond | -15.1 |
| C=CCOCC=CN(C)C + chlorine, ClCl -> C=CCOC(Cl)C=CN(C)C + hydrogen chloride, Cl | chlorination of a saturated carbon | -34.6 |
| C=CCOCC=CN(C)C + hydrogen bromide, Br -> C=CCOCC(Br)CN(C)C | addition of hydrogen bromide to the C=C bond | -11.7 |
| C=CCOCC=CN(C)C + bromine, BrBr -> CN(C)C=CCOCC(Br)CBr | addition of bromine to the C=C bond | -29.2 |
| C=CCOCC=CN(C)C + 1,3-butadiene, C=CC=C -> CN(C)C=CCOCC1CC=CCC1 | Diels-Alder reaction with 1,3-butadiene | -40.2 |
| C=CCOCC=CN(C)C + hydrogen chloride, Cl -> CC(Cl)COCC=CN(C)C | addition of hydrogen chloride to the C=C bond | -18.5 |
| C=CCOCC=CN(C)C + hydrogen, [H][H] -> C=CCOCCCN(C)C | hydrogenation of the C=C bond | -23.9 |